Calculated reaction energies (isolated molecules, 298.15 K, ±3 kJ/mol)

{"reaction": "CC#Cc1cc(-c2ccc(C)cc2)no1 + ClCl (chlorine) = CC#Cc1cc(-c2ccc(CCl)cc2)no1 + Cl (hydrogen chloride)", "heat_of_reaction_kj_per_mol": -112.8, "delta_g_kj_per_mol": -108.0, "log10_k": 18.9}
{"reaction": "ONCOc1cccs1 + ClCl (chlorine) = ONCOc1sccc1Cl + Cl (hydrogen chloride)", "heat_of_reaction_kj_per_mol": -110.8, "delta_g_kj_per_mol": -108.7, "log10_k": 19.1}
{"reaction": "O=C1C(CCO)CCC1c1ccco1 + O[N+](=O)[O-] (nitric acid) = O=C1C(CCO)CCC1c1occc1[N+](=O)[O-] + O (water)", "heat_of_reaction_kj_per_mol": -116.1, "delta_g_kj_per_mol": -109.3, "log10_k": 19.1}
{"reaction": "N#Cc1ccc(CC(N)C#N)cc1 + ClCl (chlorine) = N#Cc1ccc(CC(N)(Cl)C#N)cc1 + Cl (hydrogen chloride)", "heat_of_reaction_kj_per_mol": -119.9, "delta_g_kj_per_mol": -115.6, "log10_k": 20.3}
{"reaction": "CC(=O)OC(CCN)C1CCC1 + O (water) = CC(=O)O (acetic acid) + NCCC(O)C1CCC1", "heat_of_reaction_kj_per_mol": 8.7, "delta_g_kj_per_mol": 3.6, "log10_k": -0.6}